## Acidities of C=CCCCO (computed, gas phase, 298.15 K, ±1.8 kJ/mol)

| ion formed | atom | deprotonation enthalpy (kJ/mol) |
| --- | --- | --- |
| C=CCCC[O-] | O | 1565.6 |